## Calculated torsional profiles (isolated molecules, the rest relaxed at each angle, atoms numbered as in the SMILES, hydrogens last, from a machine-learned potential, ±0.004 eV)

### C=C[C@@H]([SiH3])c1ccccc1

C1-C2-C3-Si4 angle (degrees): energy (eV)
0: 0.019
60: 0.034
120: 0.014
180: 0.125
240: 0.003
300: 0.104

### C=C[C@@H]1CCN1

C1-C2-C3-C4 angle (degrees): energy (eV)
0: 0.083
60: 0.090
120: 0.022
180: 0.137
240: 0.000
300: 0.102